**Electron affinities of radicals (computed, isolated molecules, 298.15 K, ±0.5 kcal/mol)**

radical: anion | electron affinity (kcal/mol)
COc1cccc([N]C(=O)CS(C)(=O)=O)c1: COc1cccc([N-]C(=O)CS(C)(=O)=O)c1 | 74.6
COc1cccc(NC(=O)[CH]S(C)(=O)=O)c1: COc1cccc(NC(=O)[CH-]S(C)(=O)=O)c1 | 76.7
[CH2]S(=O)(=O)CC(=O)Nc1cccc(OC)c1: [CH2-]S(=O)(=O)CC(=O)Nc1cccc(OC)c1 | 66.1
C[Si](C)(C)C1C=C[N]C=C1: C[Si](C)(C)C1C=C[N-]C=C1 | 27.0
[CH2]C(=O)Nc1ccc(N)o1: [CH2-]C(=O)Nc1ccc(N)o1 | 41.3
CC(=O)[N]c1ccc(N)o1: CC(=O)[N-]c1ccc(N)o1 | 45.7
CC(=O)Nc1ccc([NH])o1: CC(=O)Nc1ccc([NH-])o1 | 34.2
COC(=O)C(C)(C)C[S]: COC(=O)C(C)(C)C[S-] | 51.7
CC1C[C](S(C)(=O)=O)CCC1C(C)(C)C: CC1C[C-](S(C)(=O)=O)CCC1C(C)(C)C | 42.7
[CH2]S(=O)(=O)C1CCC(C(C)(C)C)C(C)C1: [CH2-]S(=O)(=O)C1CCC(C(C)(C)C)C(C)C1 | 52.5
[NH]CC1CN(O)CCO1: [NH-]CC1CN(O)CCO1 | 22.9
NCC1CN([O])CCO1: NCC1CN([O-])CCO1 | 19.3